Conformers of O=C(CO)c1cccc([N+](=O)[O-])c1, calculated (gas phase, atoms numbered as in the SMILES, hydrogens last, ±0.4 kJ/mol):

conformer: shape, energy above the lowest (kJ/mol)
1: O1-C2-C3-O4 -1°; C2-C3-O4-H16 1°; O1-C2-C5-C6 0°; C8-C9-N10-O11 0°; hydrogen bond O4-H···O1 2.01 Å, 0.00
2: O1-C2-C3-O4 -1°; C2-C3-O4-H16 2°; O1-C2-C5-C6 -179°; C8-C9-N10-O11 179°; hydrogen bond O4-H···O1 2.00 Å, 2.20
3: O1-C2-C3-O4 123°; C2-C3-O4-H16 -71°; O1-C2-C5-C6 -2°; C8-C9-N10-O11 179°, 17.26
4: O1-C2-C3-O4 -124°; C2-C3-O4-H16 70°; O1-C2-C5-C6 -177°; C8-C9-N10-O11 0°, 18.04